Computed reaction energies (gas phase, 298.15 K, ±2 kJ/mol)

reaction: type; heat of reaction (kJ/mol)
OB(O)CC=CCCl + chlorine (ClCl) = OB(O)CC=CC(Cl)Cl + hydrogen chloride (Cl): chlorination of a saturated carbon; -110.9
OB(O)CC=CCCl + hydrogen bromide (Br) = OB(O)CCC(Br)CCl: addition of hydrogen bromide to the C=C bond; -66.2
OB(O)CC=CS + water (O) = OB(O)CC(O)CS: addition of water to the C=C bond; -56.2
OB(O)CC=CS + methane (C) = CB(O)O + CC=CS: exchange of groups with methane; 14.1